## Calculated bond strengths (gas phase, 298.15 K, ±0.5 kcal/mol)

### CCc1ccc(C2CC2)o1

bond: radicals formed, bond dissociation enthalpy (kcal/mol)
- C-C: methyl radical ([CH3]) + [CH2]c1ccc(C2CC2)o1, 74.0
- C-H: C[CH]c1ccc(C2CC2)o1 + hydrogen atom ([H]), 84.1
- C-H: CCc1ccc([C]2CC2)o1 + hydrogen atom ([H]), 95.4
- C-H: [CH2]Cc1ccc(C2CC2)o1 + hydrogen atom ([H]), 102.2
- C-H: CCc1ccc(C2[CH]C2)o1 + hydrogen atom ([H]), 109.0
- C-C: ethyl radical ([CH2]C) + [c]1ccc(C2CC2)o1, 111.2
- C-H: CCc1c[c]c(C2CC2)o1 + hydrogen atom ([H]), 119.5
- C-H: CCc1[c]cc(C2CC2)o1 + hydrogen atom ([H]), 119.5
- C-C: CCc1cc[c]o1 + [CH]1CC1, 121.0

### CSC1CCN(C2CC2)C1

- C-S: C[S] + [CH]1CCN(C2CC2)C1, 71.0
- C-S: methyl radical ([CH3]) + [S]C1CCN(C2CC2)C1, 74.2
- C-N: CSC1CC[N]C1 + [CH]1CC1, 89.0
- C-H: CSC1[CH]N(C2CC2)CC1 + hydrogen atom ([H]), 90.7
- C-H: CS[C]1CCN(C2CC2)C1 + hydrogen atom ([H]), 91.5
- C-H: CSC1C[CH]N(C2CC2)C1 + hydrogen atom ([H]), 91.8
- C-H: [CH2]SC1CCN(C2CC2)C1 + hydrogen atom ([H]), 93.6
- C-H: CSC1[CH]CN(C2CC2)C1 + hydrogen atom ([H]), 96.8
- C-H: CSC1CCN([C]2CC2)C1 + hydrogen atom ([H]), 99.9
- C-H: CSC1CCN(C2[CH]C2)C1 + hydrogen atom ([H]), 109.5

### CS(=O)(=O)C1CC([N+](=O)[O-])C(=O)O1

- C-N: CS(=O)(=O)C1C[CH]C(=O)O1 + O=[N+][O-], 49.9
- C-S: C[S](=O)=O + O=C1O[CH]CC1[N+](=O)[O-], 68.9
- C-S: methyl radical ([CH3]) + O=C1OC([S](=O)=O)CC1[N+](=O)[O-], 74.1
- C-H: CS(=O)(=O)C1C[C]([N+](=O)[O-])C(=O)O1 + hydrogen atom ([H]), 97.6
- C-H: CS(=O)(=O)[C]1CC([N+](=O)[O-])C(=O)O1 + hydrogen atom ([H]), 100.8
- C-H: CS(=O)(=O)C1[CH]C([N+](=O)[O-])C(=O)O1 + hydrogen atom ([H]), 100.8
- C-H: [CH2]S(=O)(=O)C1CC([N+](=O)[O-])C(=O)O1 + hydrogen atom ([H]), 105.1

### CS(=O)(=O)OCCc1ccc(F)cc1

- C-S: methyl radical ([CH3]) + O=[S](=O)OCCc1ccc(F)cc1, 78.4
- C-C: [CH2]OS(C)(=O)=O + [CH2]c1ccc(F)cc1, 79.8
- O-S: C[S](=O)=O + [O]CCc1ccc(F)cc1, 82.5
- C-H: CS(=O)(=O)OC[CH]c1ccc(F)cc1 + hydrogen atom ([H]), 89.6
- C-O: CS([O])(=O)=O + [CH2]Cc1ccc(F)cc1, 89.8
- C-H: CS(=O)(=O)O[CH]Cc1ccc(F)cc1 + hydrogen atom ([H]), 98.7
- C-H: [CH2]S(=O)(=O)OCCc1ccc(F)cc1 + hydrogen atom ([H]), 104.4
- C-C: [CH2]COS(C)(=O)=O + Fc1cc[c]cc1, 105.7
- C-H: CS(=O)(=O)OCCc1[c]cc(F)cc1 + hydrogen atom ([H]), 113.1
- C-H: CS(=O)(=O)OCCc1c[c]c(F)cc1 + hydrogen atom ([H]), 115.3
- C-F: CS(=O)(=O)OCCc1cc[c]cc1 + fluorine atom ([F]), 126.4